Computed deprotonation enthalpies of O=C(O)CCC(=O)CO (isolated molecules, 298.15 K, machine-learned potential, ±0.02 eV)

ion formed: atom | deprotonation enthalpy (eV)
- O=C([O-])CCC(=O)CO: O | 14.362
- O=C(O)C[CH-]C(=O)CO: C | 14.598
- O=C(O)[CH-]CC(=O)CO: C | 15.209
- O=C(O)CCC(=O)C[O-]: O | 15.471